**Calculated bond lengths and angles of CCOc1ccccc1Sc1cc(/C=N/O)nnn1 (isolated molecules, atoms numbered as in the SMILES, hydrogens last)**

bond	length (Å)
C1-C2	1.507
C2-O3	1.426
O3-C4	1.350
C4:C5	1.393
C5:C6	1.393
C6:C7	1.387
C7:C8	1.391
C8:C9	1.391
C9-S10	1.764
S10-C11	1.749
C11:C12	1.383
C12:C13	1.382
C13-C14	1.465
C14=N15	1.276
N15-O16	1.388
C13:N17	1.343
N17:N18	1.319
N18:N19	1.318
C9:C4	1.407
N19:C11	1.344

angle	value (degrees)
C1-C2-O3	106.9
C2-O3-C4	118.1
O3-C4-C5	124.3
O3-C4-C9	116.2
C5-C4-C9	119.5
C4-C5-C6	119.9
C5-C6-C7	120.9
C6-C7-C8	119.3
C7-C8-C9	120.7
C8-C9-S10	118.9
C8-C9-C4	119.7
S10-C9-C4	121.3
C9-S10-C11	102.6
S10-C11-C12	125.9